Electron affinities of radicals (calculated, isolated molecules, 298.15 K, from a machine-learned potential, ±1.9 kJ/mol)

radical: anion | electron affinity (kJ/mol)
C1=CN=C(C2CC2)[N]1: c1c[n-]c(C2CC2)n1 | 229.8